Bond lengths and angles, computed (isolated molecules, atoms numbered as in the SMILES, hydrogens last)

**O=S(=O)(c1ccccc1)[C@H]1CCC[C@@H]2CC[C@@H]21**

bond	length (Å)
O1=S2	1.437
S2=O3	1.436
S2-C4	1.769
C4:C5	1.392
C5:C6	1.389
C6:C7	1.393
C7:C8	1.391
C8:C9	1.391
S2-C10	1.798
C10-C11	1.533
C11-C12	1.526
C12-C13	1.523
C13-C14	1.527
C14-C15	1.547
C15-C16	1.547
C16-C17	1.546
C9:C4	1.390
C17-C10	1.520
C17-C14	1.550

angle	value (degrees)
O1-S2-O3	120.2
O1-S2-C4	107.6
O1-S2-C10	109.0
O3-S2-C4	107.5
O3-S2-C10	107.8
C4-S2-C10	103.5
S2-C4-C5	119.1
S2-C4-C9	119.5
C5-C4-C9	121.4
C4-C5-C6	119.1
C5-C6-C7	120.0
C6-C7-C8	120.4
C7-C8-C9	120.0
C8-C9-C4	119.1

**O=S(=O)(c1ccccc1)[C@H]1CCCCCCO1**

bond	length (Å)
O1=S2	1.438
S2=O3	1.437
S2-C4	1.763
C4:C5	1.390
C5:C6	1.389
C6:C7	1.392
C7:C8	1.392
C8:C9	1.390
S2-C10	1.820
C10-C11	1.519
C11-C12	1.527
C12-C13	1.530
C13-C14	1.537
C14-C15	1.528
C15-C16	1.515
C16-O17	1.435
C9:C4	1.391
O17-C10	1.396

angle	value (degrees)
O1-S2-O3	120.6
O1-S2-C4	108.0
O1-S2-C10	108.1
O3-S2-C4	108.5
O3-S2-C10	107.1
C4-S2-C10	103.3
S2-C4-C5	119.5
S2-C4-C9	119.0
C5-C4-C9	121.6
C4-C5-C6	119.0
C5-C6-C7	120.0
C6-C7-C8	120.5
C7-C8-C9	120.0
C8-C9-C4	119.0